**Arch cut from copper chloride, Cu11Cl11, calculated**

Root-mean-square spreads of the atoms along three axes (Å): as cut 5.7 × 2.7 × 0.9, relaxed 3.9 × 1.8 × 1.4

Energy released: 12.3 eV, ±2%

* * *

**Gate cut from potassium bromide, K15Br15**

Root-mean-square spreads of the atoms along three axes (Å): as cut 7.5 × 3.5 × 1.6, relaxed 5.5 × 3.2 × 1.6

Energy released: 4.5 eV, ±2%

* * *

**Letter cut from magnesium oxide, Mg11O11, heated, 1.5 ps at each temperature**

| temperature (K) | bonds left from before heating | pieces | outcome |
| --- | --- | --- | --- |
| 300 | 94% | 1 | bends but holds |
| 700 | 94% | 1 | bends but holds |
| 1100 | 89% | 1 | bends but holds |
| 1600 | 94% | 1 | bends but holds |
| 2200 | 89% | 1 | bends but holds |

* * *

**Wagon cut from silver chloride, Ag20Cl20**

Root-mean-square spreads of the atoms along three axes (Å): as cut 5.2 × 3.9 × 1.6, relaxed 3.4 × 2.8 × 1.8

Energy released: 14.0 eV, ±2%

As cut (Å):
Cl -5.37 -5.39 -2.69
Ag -5.37 -2.72 -2.70
Cl -5.37 -2.67 0.01
Ag -5.42 0.01 0.00
Cl -5.39 -0.00 2.71
Ag -5.41 2.68 -2.69
Cl -5.40 2.69 0.02
Ag -5.40 2.71 2.69
Cl -5.38 5.38 -2.74
Ag -5.41 8.11 -2.69
Ag -2.68 -5.40 -2.72
Cl -2.72 -2.72 -2.70
Ag -2.67 -2.71 -0.01
Cl -2.70 0.02 0.00
Cl -2.68 2.72 -2.66
Ag -2.70 2.69 0.03
Ag -2.68 5.42 -2.72
Cl -2.69 8.10 -2.67
Cl -0.01 -2.67 -0.02
Ag 0.01 -0.06 0.03
Cl -0.04 2.70 0.01
Ag 2.73 -2.69 -0.01
Cl 2.69 0.03 -0.00
Ag 2.72 2.70 0.01
Cl 5.40 -5.37 -2.69
Ag 5.41 -2.68 -2.72
Cl 5.41 -2.71 -0.04
Ag 5.38 -0.02 0.04
Ag 5.41 2.68 -2.75
Cl 5.39 2.68 -0.01
Cl 5.43 5.40 -2.73
Ag 5.39 8.10 -2.69
Ag 8.09 -5.40 -2.70
Cl 8.12 -2.68 -2.71
Ag 8.07 -2.68 0.01
Cl 8.09 0.02 -0.01
Cl 8.14 2.65 -2.73
Ag 8.11 2.66 0.00
Ag 8.09 5.43 -2.72
Cl 8.14 8.10 -2.67

Relaxed (Å):
Cl -4.19 -3.08 -2.93
Ag -3.60 -3.31 -0.65
Cl -2.69 -3.68 1.55
Ag -2.36 -1.43 2.36
Cl -1.87 0.78 3.13
Ag -3.64 3.00 -1.74
Cl -4.95 2.94 0.20
Ag -3.27 1.78 1.44
Cl -2.38 3.04 -3.77
Ag -0.91 4.62 -2.68
Ag -1.88 -2.32 -2.93
Cl 0.33 -3.29 -2.10
Ag -0.76 -2.58 0.05
Cl -2.46 -0.49 -0.46
Cl -0.56 -0.34 -4.18
Ag -1.41 1.06 -2.16
Ag 0.83 1.60 -3.89
Cl 0.03 6.41 -1.36
Cl 0.94 -1.51 1.75
Ag -0.12 0.64 0.94
Cl -0.73 2.78 -0.24
Ag 2.41 -2.10 -0.07
Cl 2.11 0.58 -1.15
Ag 1.46 4.05 -0.80
Cl 3.36 -0.17 -4.56
Ag 1.80 -1.48 -3.04
Cl 4.04 -3.00 -1.61
Ag 4.10 1.38 0.22
Ag 3.80 1.81 -2.85
Cl 3.40 3.76 0.76
Cl 1.90 3.70 -3.43
Ag 2.27 6.75 -2.03
Ag 5.34 -0.84 -3.40
Cl 7.44 -1.15 -2.32
Ag 5.35 -1.44 -0.33
Cl 6.17 0.34 1.06
Cl 5.83 3.16 -2.38
Ag 6.64 1.06 -1.50
Ag 4.42 5.03 -1.09
Cl 4.56 7.06 -2.41